## Computed enthalpies of homolysis (gas phase, 298.15 K, from a machine-learned potential, ±2 kJ/mol)

### CSCNC(=O)CN

bond: radicals formed | enthalpy of homolysis (kJ/mol)
C-S: [CH3] (methyl radical) + NCC(=O)NC[S] | 313.9
C-S: C[S] + [CH2]NC(=O)CN | 280.2
C-N: [CH2]SC + [NH]C(=O)CN | 379.5
C-N: CSC[NH] + NC[C]=O | 409.3
C-C: CSCN[C]=O + [CH2]N | 345.8
C-N: [CH2]C(=O)NCSC + [NH2] (amino radical) | 352.0
C-H: [CH2]SCNC(=O)CN + [H] (hydrogen atom) | 393.9
C-H: CS[CH]NC(=O)CN + [H] (hydrogen atom) | 381.8
N-H: CSC[N]C(=O)CN + [H] (hydrogen atom) | 455.4
C-H: CSCNC(=O)[CH]N + [H] (hydrogen atom) | 345.9
N-H: CSCNC(=O)C[NH] + [H] (hydrogen atom) | 417.7

### N#CC(N)C(=O)NCF

C-C: [C]#N + N[CH]C(=O)NCF | 406.6
C-N: N#C[CH]C(=O)NCF + [NH2] (amino radical) | 315.3
C-C: N#C[CH]N + O=[C]NCF | 292.3
C-N: N#CC(N)[C]=O + [NH]CF | 412.5
C-N: N#CC(N)C([NH])=O + [CH2]F | 431.0
C-F: [CH2]NC(=O)C(N)C#N + [F] (fluorine atom) | 453.5
C-H: N#C[C](N)C(=O)NCF + [H] (hydrogen atom) | 338.9
N-H: N#CC([NH])C(=O)NCF + [H] (hydrogen atom) | 429.6
N-H: N#CC(N)C(=O)[N]CF + [H] (hydrogen atom) | 465.8
C-H: N#CC(N)C(=O)N[CH]F + [H] (hydrogen atom) | 412.8

### N#CCCNC(=O)CN

C-C: [C]#N + [CH2]CNC(=O)CN | 514.1
C-C: [CH2]C#N + [CH2]NC(=O)CN | 325.4
C-N: [CH2]CC#N + [NH]C(=O)CN | 418.3
C-N: N#CCC[NH] + NC[C]=O | 414.4
C-C: N#CCCN[C]=O + [CH2]N | 352.9
C-N: [CH2]C(=O)NCCC#N + [NH2] (amino radical) | 353.6
C-H: N#C[CH]CNC(=O)CN + [H] (hydrogen atom) | 394.4
C-H: N#CC[CH]NC(=O)CN + [H] (hydrogen atom) | 397.5
N-H: N#CCC[N]C(=O)CN + [H] (hydrogen atom) | 468.9
C-H: N#CCCNC(=O)[CH]N + [H] (hydrogen atom) | 346.8
N-H: N#CCCNC(=O)C[NH] + [H] (hydrogen atom) | 419.7

### N#CCNC(=O)C(N)N

C-C: [C]#N + [CH2]NC(=O)C(N)N | 459.3
C-N: [CH2]C#N + [NH]C(=O)C(N)N | 372.0
C-N: N#CC[NH] + NC(N)[C]=O | 418.5
C-C: N#CCN[C]=O + N[CH]N | 356.7
C-N: N#CCNC(=O)[CH]N + [NH2] (amino radical) | 325.1
C-H: N#C[CH]NC(=O)C(N)N + [H] (hydrogen atom) | 352.8
N-H: N#CC[N]C(=O)C(N)N + [H] (hydrogen atom) | 469.3
C-H: N#CCNC(=O)[C](N)N + [H] (hydrogen atom) | 339.8
N-H: N#CCNC(=O)C([NH])N + [H] (hydrogen atom) | 422.9